Dissociation curves of C/C(O)=C/O and ethane, CC, C···C (calculated, gas phase, molecules kept rigid in the shapes that they have in contact, zero with the same shapes far apart, ±0.1 kcal/mol)

distance (Å)	interaction energy (kcal/mol)
3.20	-0.8
3.40	-1.9
3.60	-2.2
3.80	-2.1
4.00	-1.8
4.30	-1.3
4.60	-0.9
5.10	-0.5
5.60	-0.3
6.60	-0.1
7.60	-0.1
9.60	0.0